Calculated tautomers (gas phase, 298.15 K, ±1.4 kJ/mol):

{"tautomer_a": "Cc1ccc(S)s1", "tautomer_b": "CC1=CCC(=S)S1", "delta_h_a_to_b_kj_per_mol": 34, "delta_g_a_to_b_kj_per_mol": 37, "b_at_equilibrium": "<1"}